Conformers (computed, gas phase, atoms numbered as in the SMILES, hydrogens last, ±0.004 eV)

C=CC[C@@H](C)[N+](=O)[O-]:

| conformer | shape | relative energy (eV) |
| --- | --- | --- |
| 1 | C1-C2-C3-C4 111°; C2-C3-C4-C5 180°; C3-C4-N6-O7 121° | 0.000 |
| 2 | C1-C2-C3-C4 -117°; C2-C3-C4-C5 -178°; C3-C4-N6-O7 -56° | 0.014 |
| 3 | C1-C2-C3-C4 -117°; C2-C3-C4-C5 68°; C3-C4-N6-O7 116° | 0.024 |
| 4 | C1-C2-C3-C4 -3°; C2-C3-C4-C5 175°; C3-C4-N6-O7 134° | 0.030 |
| 5 | C1-C2-C3-C4 119°; C2-C3-C4-C5 -60°; C3-C4-N6-O7 71° | 0.034 |

CC(=O)[C@@H](C)CBr:

| conformer | shape | relative energy (eV) |
| --- | --- | --- |
| 1 | C1-C2-C4-C5 111°; C2-C4-C6-Br7 66° | 0.000 |
| 2 | C1-C2-C4-C5 77°; C2-C4-C6-Br7 172° | 0.021 |
| 3 | C1-C2-C4-C5 -175°; C2-C4-C6-Br7 -59° | 0.032 |
| 4 | C1-C2-C4-C5 -82°; C2-C4-C6-Br7 61° | 0.056 |
| 5 | C1-C2-C4-C5 -41°; C2-C4-C6-Br7 173° | 0.090 |

CC(=O)[C@@H](C)CC1CC1:

| conformer | shape | relative energy (eV) |
| --- | --- | --- |
| 1 | C1-C2-C4-C5 121°; C2-C4-C6-C7 65°; C4-C6-C7-C8 -156° | 0.000 |
| 2 | C1-C2-C4-C5 91°; C2-C4-C6-C7 63°; C4-C6-C7-C8 79° | 0.012 |
| 3 | C1-C2-C4-C5 151°; C2-C4-C6-C7 171°; C4-C6-C7-C8 -150° | 0.039 |
| 4 | C1-C2-C4-C5 177°; C2-C4-C6-C7 -60°; C4-C6-C7-C8 -91° | 0.048 |
| 5 | C1-C2-C4-C5 83°; C2-C4-C6-C7 173°; C4-C6-C7-C8 -80° | 0.050 |